**Calculated heats of reaction (isolated molecules, 298.15 K, from a machine-learned potential, ±3 kJ/mol)**

reaction                                                                         type                                                                ΔH (kJ/mol)  ΔG (kJ/mol)
CS(=O)(=O)c1nc([N+](=O)[O-])ccc1C#N + O → CS(=O)(=O)c1ncccc1C#N + O[N+](=O)[O-]  reverse of the nitration of the aromatic ring with nitric acid      105.6        100.1
CS(=O)(=O)c1nccc(Cl)c1C#N + Cl → CS(=O)(=O)c1ncccc1C#N + ClCl                    reverse of the chlorination of the aromatic ring                    111.3        109.1
NC(=O)c1cccnc1S(=O)(=O)CCl + Cl → CS(=O)(=O)c1ncccc1C(N)=O + ClCl                reverse of the chlorination of a saturated carbon                   89.0         86.6
CS(=O)(=O)c1nc(Cl)ccc1C(N)=O + Cl → CS(=O)(=O)c1ncccc1C(N)=O + ClCl              reverse of the chlorination of the aromatic ring                    124.3        122.1
CC(C)C + CSc1cccnc1C → CSc1cccnc1C(C)(C)C + C                                    reverse of the exchange of groups with methane                      0.4          12.6
CS(=O)c1cccnc1C(C)(C)C + O → CSc1cccnc1C(C)(C)C + OO                             reverse of the oxidation of the sulfur atom with hydrogen peroxide  214.3        206.5
CC + CSc1cccnc1C=O → CSc1cccnc1C(C)=O + C                                        reverse of the exchange of groups with methane                      -39.0        -36.5
CSc1c(Cl)ccnc1C(C)=O + Cl → CSc1cccnc1C(C)=O + ClCl                              reverse of the chlorination of the aromatic ring                    116.0        113.9
CSc1cccnc1C(O)O → CSc1cccnc1C=O + O                                              reverse of the hydration of the carbonyl group                      40.7         -7.8
CS(=O)c1cccnc1C=O + O → CSc1cccnc1C=O + OO                                       reverse of the oxidation of the sulfur atom with hydrogen peroxide  226.6        218.1
CSc1cccnc1C=O + [H][H] → CSc1cccnc1CO                                            reverse of the loss of hydrogen from the alcohol                    -87.4        -51.8
CO + CSc1cccnc1C → CSc1cccnc1CO + C                                              reverse of the exchange of groups with methane                      -29.3        -18.6
ClCSc1cccnc1Cc1ccccc1 + Cl → CSc1cccnc1Cc1ccccc1 + ClCl                          reverse of the chlorination of a saturated carbon                   117.2        113.4
CSc1cc([N+](=O)[O-])cnc1Cc1ccccc1 + O → CSc1cccnc1Cc1ccccc1 + O[N+](=O)[O-]      reverse of the nitration of the aromatic ring with nitric acid      120.8        114.1
CS(=O)c1cccnc1F + O → CSc1cccnc1F + OO                                           reverse of the oxidation of the sulfur atom with hydrogen peroxide  213.2        205.6
Fc1ncccc1SCCl + Cl → CSc1cccnc1F + ClCl                                          reverse of the chlorination of a saturated carbon                   112.2        108.4